Heats of reaction (computed, gas phase, 298.15 K, ±0.7 kcal/mol):

| reaction | ΔH (kcal/mol) | Gibbs energy of reaction (kcal/mol) |
| --- | --- | --- |
| CN(C)c1ccc(O)s1 + ClCl (chlorine) → CN(C)c1sc(O)cc1Cl + Cl (hydrogen chloride) | -27.8 | -27.3 |
| CN(C)c1ccc(O)s1 + ClCl (chlorine) → CN(C)c1cc(Cl)c(O)s1 + Cl (hydrogen chloride) | -29.6 | -28.9 |
| CN(C)c1ccc(O)s1 + O[N+](=O)[O-] (nitric acid) → CN(C)c1cc([N+](=O)[O-])c(O)s1 + O (water) | -37.7 | -35.2 |
| CN(C)c1ccc(O)s1 + O[N+](=O)[O-] (nitric acid) → CN(C)c1sc(O)cc1[N+](=O)[O-] + O (water) | -28.5 | -26.7 |